One bond to hydrogen stretched or pressed, calculated positions (Å) and forces (meV/Å, ±9). Atoms in the order of the SMILES, hydrogens last

molecule                bond    relaxed length (Å)  length (Å)  force on H, away from its neighbour (meV/Å)  energy above the relaxed shape (meV)
CS/C(=C\C(C)(C)C)C1CC1  C1–H13  1.088               1.198       -2707                                        166

CS/C(=C\C(C)(C)C)C1CC1:

{"atoms": ["C", "S", "C", "C", "C", "C", "C", "C", "C", "C", "C", "H", "H", "H", "H", "H", "H", "H", "H", "H", "H", "H", "H", "H", "H", "H", "H", "H", "H"],
 "positions": [[-0.43, 3.147, -0.74], [0.495, 1.659, -1.167], [0.37, 0.686, 0.306], [0.324, -0.656, 0.271], [0.214, -1.604, -0.908], [0.194, -3.03, -0.353], [1.416, -1.474, -1.849], [-1.087, -1.369, -1.683], [0.442, 1.446, 1.583], [-0.01, 0.854, 2.886], [-0.823, 1.94, 2.243], [0.016, 3.671, 0.1], [-0.374, 3.843, -1.713], [-1.471, 2.916, -0.525], [0.393, -1.141, 1.239], [-0.648, -3.173, 0.326], [1.114, -3.247, 0.192], [0.103, -3.753, -1.164], [1.452, -0.497, -2.327], [1.355, -2.232, -2.632], [2.348, -1.621, -1.303], [-1.129, -0.36, -2.089], [-1.157, -2.078, -2.51], [-1.95, -1.518, -1.033], [1.283, 2.126, 1.644], [0.563, 1.101, 3.766], [-0.424, -0.142, 2.879], [-1.754, 1.644, 1.784], [-0.818, 2.924, 2.686]],
 "forces": [[120.0, 1394.0, -1983.0], [8.0, 53.0, -77.0], [-16.0, -14.0, 33.0], [6.0, 22.0, -24.0], [-32.0, -14.0, -1.0], [-3.0, -1.0, -18.0], [5.0, -15.0, 12.0], [22.0, -16.0, -6.0], [5.0, 17.0, 6.0], [-3.0, 5.0, -3.0], [10.0, -16.0, 6.0], [9.0, 60.0, -82.0], [-129.0, -1567.0, 2204.0], [7.0, 51.0, -82.0], [1.0, -2.0, 10.0], [2.0, 5.0, 0.0], [7.0, -3.0, 11.0], [-2.0, 5.0, 2.0], [-4.0, 11.0, -9.0], [-3.0, 3.0, -4.0], [5.0, 0.0, 0.0], [-5.0, 1.0, -1.0], [-4.0, 8.0, 11.0], [5.0, 5.0, -3.0], [-1.0, -10.0, 1.0], [1.0, 0.0, -2.0], [1.0, 6.0, -2.0], [-18.0, -7.0, -9.0], [4.0, 14.0, 4.0]]}